Geometry (calculated, isolated molecules, Å, at the energy minimum)

25
C11H13Br
C 1.5477 -0.1770 0.9449
H 3.1238 -2.3868 -2.5704
H 0.0187 -0.2662 2.4581
H 0.2691 2.6118 0.0859
C -0.7448 0.8656 0.8153
Br 0.5665 -2.8454 1.3170
C 2.3152 -1.9196 -0.6825
C 2.2722 -2.0332 -2.0088
C -1.9081 0.1033 0.7198
C -0.6275 2.0071 0.0200
H 3.2102 -2.1876 -0.1326
H 0.7620 1.3131 2.2622
H -1.5416 3.2698 -1.4518
H 0.3160 -1.1984 -0.5114
C -2.9323 0.4729 -0.1474
C 1.1782 -1.3979 0.1210
C -2.8045 1.6118 -0.9333
C -1.6471 2.3797 -0.8474
H -3.6005 1.9017 -1.6043
H 1.9445 0.5588 0.2387
H -2.0080 -0.7876 1.3268
C 0.3840 0.4459 1.7185
H 2.3559 -0.4379 1.6306
H -3.8286 -0.1286 -0.2068
H 1.3791 -1.7754 -2.5622

Structure: C=C[C@@H](Br)CCc1ccccc1

19
C4H8F3N3O
H -0.9281 -2.3666 -0.3858
H -0.3112 0.2807 0.7844
N -0.1227 2.3453 0.6880
H 0.5229 2.8420 1.2872
H -1.3392 -1.8789 1.2714
C -0.5890 -1.8090 0.4839
N -0.3458 -0.4535 0.0896
C 0.4806 2.0976 -0.6171
H -0.4482 1.5042 -2.4026
F 1.1656 -1.7972 2.0599
O -0.9637 -0.8189 -2.0805
N -0.4045 1.2872 -1.4223
H 0.6755 3.0057 -1.1904
H 1.4346 1.5957 -0.4388
H -0.9545 2.9119 0.5850
F 0.4198 -3.7119 1.4006
F 1.6326 -2.5090 0.0831
C 0.6705 -2.4597 1.0035
C -0.5951 -0.0655 -1.1990

Structure: NCNC(=O)NCC(F)(F)F

47
C18H23N5S
C -2.0508 4.8227 0.0789
C 2.8129 -4.0493 -1.4968
N -1.5766 3.7599 -0.6289
C -1.2653 2.6876 1.4966
C 2.2967 -2.7034 -0.9541
C 1.6985 -4.8443 -2.1638
C 0.3143 -1.4633 0.0100
H 0.0927 -0.2617 -1.7670
H 1.0988 -0.4031 1.5435
H 0.3075 -2.6359 -1.7552
C 0.6259 -0.2058 -0.8161
C -1.1755 2.7385 0.0752
H 2.6651 0.0828 -0.1399
N 0.1497 0.9541 -0.0587
H 0.5212 -1.6953 3.3640
C 0.0563 -1.8928 2.4001
C -2.1292 4.7884 1.4914
H -0.9524 1.7964 2.0223
C 2.1159 -0.0058 -1.0774
H -2.6860 5.8534 3.2671
C -2.9659 7.0502 0.0824
H -3.4285 7.8743 2.0253
S 2.8071 -1.3559 -2.0548
H -3.2942 7.9336 -0.4459
C -2.4797 5.9754 -0.6167
N -1.7365 3.6862 2.1954
H -0.6660 -4.0102 0.1833
C 0.5920 -5.1756 -1.1536
H 1.2914 -4.2593 -2.9907
H 0.9844 -4.1980 0.7486
N -0.6873 1.6288 -0.6868
C -2.6352 5.9064 2.1892
N 0.9150 -1.3769 1.3410
H 2.0948 -5.7615 -2.5994
H -0.0627 -2.9690 2.3029
H -2.4103 5.9744 -1.6948
H 3.6405 -3.8831 -2.1880
H 3.2171 -4.6296 -0.6644
C 0.3754 -4.0337 -0.1435
H -0.7827 -1.5128 0.0935
H 2.2664 0.9079 -1.6513
C 0.7775 -2.7008 -0.7678
H -0.3375 -5.3762 -1.6881
H 0.8478 -6.0903 -0.6166
C -3.0430 7.0160 1.4938
H -0.9456 -1.4430 2.3965
H 2.7459 -2.5001 0.0188

Structure: CN[C@@H]1[C@@H]2CCCC[C@H]2SC[C@@H]1/N=N/c1cnc2ccccc2n1

22
C10H9BrN2
C 0.0902 0.9457 -1.0771
C -0.9179 -2.1520 1.6117
H -0.8644 -0.2475 -2.5959
C 0.1628 -0.8327 3.2662
H 1.0072 2.8142 -1.5093
C -0.5988 -1.1394 0.6775
C -0.9501 -1.2082 -0.6924
H 0.9866 1.8780 0.6347
H -0.5026 2.5288 -2.3660
H -0.7616 -2.7520 3.6687
H 1.2344 2.2505 -3.9069
H 1.9920 1.1469 -2.9831
C -0.5411 -2.0098 2.9182
C 0.4242 2.0539 -2.0386
C 0.1073 -0.0088 1.1485
Br 0.6818 -0.6384 5.0821
N 0.4835 0.1264 2.4564
N 1.0828 1.5169 -3.2283
C 0.4446 1.0261 0.2463
H -1.4590 -3.0304 1.2855
C -0.6121 -0.1933 -1.5464
H -1.4897 -2.0748 -1.0516

Structure: NCc1ccc2ccc(Br)nc2c1

15
C5H6F2OS
O 0.9294 -1.2835 1.1504
C 0.3472 -0.2464 -2.2021
H 0.5775 1.6100 0.6553
F -0.4444 0.6751 -2.8148
H -1.1547 0.6615 2.4971
S 2.6385 0.6867 -1.1086
C -1.0535 -0.3417 2.0837
H -1.9717 -0.5645 1.5388
F -0.4776 -1.2202 -1.7394
H 1.0319 -0.6691 -2.9315
H -0.9164 -1.0678 2.8782
C 0.1042 -0.4054 1.1262
H -0.8365 0.9955 -0.2089
C 0.1746 0.7499 0.1194
C 1.0514 0.4198 -1.0438

Structure: CC(=O)CC(=S)C(F)F

20
C6H8N2O4
O 1.1628 -0.9532 0.8712
O 1.8818 -0.3213 -1.1694
O -0.5594 -0.1107 -2.1210
H 2.8629 0.1548 1.2679
C -0.4635 -0.6522 -0.8372
O 0.2390 1.8344 0.3239
H 2.4789 -1.1915 2.3805
C 1.0084 -0.5976 -0.3903
H 0.3533 -0.0042 -2.4298
N -1.9263 2.4753 0.2555
C -0.8710 -2.0785 -0.8494
H 3.1564 -1.5250 0.7607
C -0.9390 1.5505 0.2199
H -1.3638 -0.3427 1.0953
H -1.6609 3.4431 0.2893
C 2.5168 -0.8717 1.3469
N -1.2056 -3.1850 -0.8483
H -2.8689 2.2395 0.0139
C -1.3939 0.1090 0.1042
H -2.4079 0.0269 -0.2836

Structure: COC(=O)[C@@](O)(C#N)CC(N)=O